## Computed electron affinities of radicals (gas phase, 298.15 K, ±0.4 kcal/mol)

radical        anion           electron affinity (kcal/mol)
[O]C(=O)C1CS1  O=C([O-])C1CS1  86.2
O=C(O)[C]1CS1  O=C(O)[C-]1CS1  43.2